# Torsional profiles of ClCCc1ccc(Cl)cc1, computed (gas phase, the rest relaxed at each angle, atoms numbered as in the SMILES, hydrogens last, ±0.1 kcal/mol)

C2-C3-C4-C5 angle (degrees),relative energy (kcal/mol)
0,1.7
15,1.7
30,1.6
45,1.2
60,0.5
75,0.1
90,0.0
105,0.1
120,0.5
135,1.1
150,1.6
165,1.7
180,1.7
195,1.7
210,1.6
225,1.1
240,0.5
255,0.1
270,0.0
285,0.1
300,0.5
315,1.2
330,1.6
345,1.7